Conformers of CN(C)/C(=N\c1nnno1)c1cccnc1 (computed, isolated molecules, atoms numbered as in the SMILES, hydrogens last, from a machine-learned potential, ±0.1 kcal/mol):

| conformer | shape | ΔE (kcal/mol) |
| --- | --- | --- |
| 1 | C1-N2-C4-N5 15°; C4-N5-C6-N7 38°; N2-C4-C11-C12 41° | 0.00 |
| 2 | C1-N2-C4-N5 -154°; C4-N5-C6-N7 -137°; N2-C4-C11-C12 -144° | 0.94 |
| 3 | C1-N2-C4-N5 -14°; C4-N5-C6-N7 135°; N2-C4-C11-C12 -42° | 1.70 |